Proton affinities of OCCCS (computed, gas phase, 298.15 K, machine-learned potential, ±0.4 kcal/mol):

ion formed	atom	proton affinity (kcal/mol)
[OH2+]CCCS	O	198.3
OCCC[SH2+]	S	197.8